## Calculated conformers of C#Cc1cc(Cc2ccccc2)n[nH]1 (isolated molecules, atoms numbered as in the SMILES, hydrogens last, machine-learned potential, ±0.1 kcal/mol)

{"conformer": "1", "shape": "C4-C5-C6-C7 -58°; C5-C6-C7-C8 -64°", "delta_e_kcal_per_mol": 0.00}
{"conformer": "2", "shape": "C4-C5-C6-C7 40°; C5-C6-C7-C8 77°", "delta_e_kcal_per_mol": 0.11}
{"conformer": "3", "shape": "C4-C5-C6-C7 65°; C5-C6-C7-C8 76°", "delta_e_kcal_per_mol": 0.12}